Calculated geometry (isolated molecules, Å, at the energy minimum):

37
C11H22N4
C -0.443 1.639 0.803
H 0.293 3.224 -0.487
H 1.634 2.027 1.309
N 0.117 -0.774 0.451
H -1.423 2.901 -0.680
C 2.595 -0.991 0.219
C 0.690 1.824 1.816
H 2.742 -0.807 1.285
N -2.070 -0.545 -1.232
H 1.203 -2.737 1.826
N -2.218 0.538 -3.130
H -2.575 1.224 0.836
C -2.756 -0.399 -2.397
H -3.621 -0.980 -2.662
H 0.262 -0.626 1.441
C -0.619 2.957 0.050
H 3.390 -1.654 -0.123
H 2.706 -0.045 -0.310
C 1.053 -1.912 -1.519
H 1.936 -3.605 0.476
H 1.830 -2.603 -1.848
H 0.083 -2.367 -1.716
H 0.831 0.958 2.464
C -1.061 0.362 -1.301
C 1.128 -2.928 0.754
H -1.976 2.088 2.249
H -1.669 0.360 2.084
C 1.225 -1.626 -0.032
C -0.050 0.526 -0.206
H -0.845 3.755 0.758
C -1.741 1.299 1.534
H 0.464 2.673 2.462
H -2.172 -1.222 -0.497
H 1.134 -1.007 -2.120
N -1.127 1.023 -2.428
H 0.872 0.868 -0.688
H 0.176 -3.419 0.559
SMILES: CC(C)(C)N[C@@H](c1nnc[nH]1)C(C)(C)C

48
C15H26N2O4S
S -2.516 0.846 2.425
H -0.294 1.710 2.086
H 1.838 -1.463 -1.717
N 0.439 1.055 -2.341
O -0.795 0.659 0.389
C -1.343 -0.119 5.388
H -2.376 0.216 5.290
C -0.079 -0.510 0.855
C 1.528 0.659 -1.492
C -1.006 -1.382 1.694
H -1.511 2.448 1.009
H 1.893 1.268 -4.598
C -0.456 -1.006 -3.488
H 2.911 1.992 -2.589
H 2.203 -0.340 -3.937
H 3.752 0.755 -1.541
H 1.499 2.703 -0.664
C 1.597 -0.751 -0.926
H -2.453 -1.339 3.291
H -0.423 -2.230 2.054
H 2.426 -0.792 -0.215
H -1.691 -3.218 6.057
O -1.707 -2.457 5.464
H 0.767 -0.168 1.454
C -0.725 -0.339 4.015
H -1.085 0.854 -5.325
H -0.407 1.082 -1.783
H -1.728 1.401 -3.775
C 1.461 0.282 -4.436
C 2.008 1.756 -0.581
H -1.363 -0.952 -2.882
C 2.855 1.323 -1.746
H -1.791 -1.762 1.039
C -1.150 1.514 1.433
H -0.382 2.270 -4.518
H -0.336 -1.468 -0.896
H -0.772 0.627 5.931
C -1.668 -0.700 2.888
N 0.409 -1.254 -0.248
H 1.242 -0.163 -5.407
C -1.343 -1.386 6.206
C -0.814 1.284 -4.361
O 0.466 -0.198 3.850
C 0.177 0.387 -3.624
O -1.079 -1.462 7.372
H 2.334 1.482 0.413
H 0.227 -1.726 -3.040
H -0.738 -1.390 -4.470
SMILES: CC(C)(C)NC1(CN[C@@H]2C[C@@H](C(=O)CC(=O)O)SCO2)CC1

48
C15H26N2O4S
H -3.154 -2.097 0.968
H 0.510 1.570 -1.672
C 0.435 0.821 -2.461
C 1.822 0.248 -2.782
H 2.219 1.830 -4.212
H -0.262 0.055 -2.132
H 1.222 -0.439 -4.725
H 2.811 2.163 -2.583
C -2.862 1.466 3.284
H 3.062 -2.706 0.666
C 1.701 -0.846 -3.834
H -3.270 0.402 1.485
H -0.521 0.145 2.786
H 4.242 -1.562 -0.143
H 0.788 -2.840 -0.119
C 2.684 1.382 -3.334
H -1.533 -0.760 0.050
C 2.215 -1.539 -1.031
H 1.103 -1.685 -3.481
C 0.825 -1.818 -0.508
H 2.487 -3.674 -1.586
C 3.332 -2.137 -0.212
C -2.810 3.939 3.542
H 2.489 0.443 -0.869
H 1.087 -0.903 1.297
H -3.707 5.032 4.757
H -4.058 2.833 2.186
H -2.676 -3.331 2.159
H -0.901 1.194 1.408
O -2.901 1.362 4.484
H 0.014 1.300 -3.347
O -1.171 -2.148 1.517
C -2.525 -2.303 1.841
C -1.162 0.261 1.910
O -1.735 4.418 3.778
C -2.626 0.287 2.364
H -2.342 2.893 1.754
C -0.885 -0.872 0.932
H 3.670 1.007 -3.603
N 0.466 -0.825 0.499
H 2.684 -1.221 -4.114
S -3.054 -1.250 3.215
N 2.540 -0.258 -1.598
H 0.087 -1.760 -1.311
C 2.984 -2.715 -1.557
H 3.670 -2.519 -2.365
C -3.042 2.806 2.582
O -3.952 4.351 4.118
SMILES: CC(C)(C)NC1(CN[C@@H]2C[C@H](C(=O)CC(=O)O)SCO2)CC1

48
C15H24Cl2F3N3O
H -0.979 -0.860 -2.943
C -0.038 -1.826 -1.249
H -1.431 2.953 -0.215
H 1.473 1.035 -1.019
C 3.506 1.063 0.127
C -0.489 2.529 -0.558
C -1.134 -2.502 -0.434
C -1.798 -1.661 0.669
H 0.174 -1.203 1.465
H 0.324 3.237 -0.435
H 3.663 0.051 -0.247
C -2.503 0.690 -1.301
Cl -1.268 -1.108 3.278
H -1.246 2.366 -2.537
C 2.178 1.152 0.877
N 1.161 0.708 -0.111
H -0.346 1.160 2.120
H 4.333 1.319 0.788
H 1.388 0.233 2.714
C -0.840 -0.834 1.548
Cl -2.440 -3.086 -1.535
H -2.535 -1.006 0.216
N -3.167 0.103 -2.337
F -0.037 -4.601 -0.741
H 0.572 -0.249 -2.504
H 2.143 3.313 0.600
C -0.373 -0.584 -2.079
C -0.964 0.623 -1.353
C -0.877 0.673 1.305
H 1.049 2.750 1.868
O -3.110 1.373 -0.492
C -0.254 1.090 -0.015
F 0.446 -3.478 1.028
C -0.547 -3.786 0.182
C 2.257 0.186 2.061
H 2.785 2.779 2.150
H -2.364 -2.344 1.299
H 2.373 -0.838 1.704
H -2.795 -0.713 -2.784
H 3.129 0.433 2.668
H 3.521 1.753 -0.718
N -0.556 1.946 -1.925
H 0.369 -2.572 -1.931
H -1.907 1.018 1.340
C 2.018 2.584 1.400
H 0.754 -1.548 -0.555
H -4.169 0.152 -2.262
F -1.452 -4.475 0.871
SMILES: CC(C)(C)N[C@@]12CN[C@@]1(C(N)=O)CC[C@@](Cl)(C(F)(F)F)C[C@H](Cl)C2

48
C15H24Cl2F3N3O
H 1.923 0.061 -0.358
H 3.062 2.476 -0.276
Cl 1.851 3.801 2.103
F 3.172 0.180 1.621
N -1.727 -0.471 2.507
H -1.255 2.553 2.054
H 0.234 0.373 -2.347
C -0.675 2.053 1.278
Cl 2.704 1.004 -2.344
C 0.195 0.887 -1.388
H 1.432 3.065 -0.435
H -3.386 1.703 -0.121
H -0.754 -0.691 2.408
C -1.550 1.045 0.547
H 0.690 0.387 1.514
H -0.985 -1.346 -2.960
C -0.226 -2.264 -1.130
C -1.124 -2.249 -2.368
F 2.971 1.365 3.405
H -0.169 1.893 -1.605
H -0.417 2.823 0.554
H 1.485 -1.389 -2.181
C 1.239 -2.243 -1.556
C -2.393 0.248 1.566
C 1.856 2.131 1.447
O -3.608 0.327 1.569
C 1.642 0.971 -0.877
H -2.175 -2.324 -2.093
C -2.244 0.431 -1.327
H -2.970 -0.362 -1.128
C 0.587 1.415 1.874
H 0.151 -3.591 0.536
C 2.024 2.225 -0.075
N -2.438 1.621 -0.472
C -0.474 -3.557 -0.357
C 3.071 1.439 2.078
H -2.200 0.639 -2.396
F 4.214 2.053 1.791
H -2.282 -0.992 3.163
N -0.523 -1.177 -0.159
H -0.880 -3.100 -3.005
H -1.521 -3.635 -0.055
H 0.542 1.385 2.960
H -0.237 -4.421 -0.976
H 1.888 -2.236 -0.681
H -1.281 -1.526 0.414
H 1.458 -3.141 -2.136
C -0.899 0.160 -0.586
SMILES: CC(C)(C)N[C@@]12CN[C@]1(C(N)=O)CC[C@@](Cl)(C(F)(F)F)C[C@H](Cl)C2

51
C19H28N2O2
H -5.420 -3.029 1.175
H -1.739 -2.910 1.861
H -5.448 -1.644 0.083
N -2.950 -0.866 0.449
C 4.238 2.378 0.786
H 0.743 -0.609 -1.302
C 6.315 3.013 -0.164
H -5.142 -1.394 1.806
C 6.208 2.664 2.080
H 1.313 1.038 -2.979
H 0.496 2.022 0.204
C -1.509 -0.712 0.239
H -3.657 -4.168 -0.203
H -3.247 -3.733 2.241
H 4.515 2.746 -1.319
H -3.721 -2.815 -1.339
H 4.297 2.089 2.910
H 6.921 3.278 -1.020
C -4.961 -2.062 0.966
C 0.282 0.377 -1.167
C -0.855 -0.075 1.469
H 1.160 -0.790 1.168
C -1.659 -0.320 -2.341
N 6.942 2.991 1.015
H -1.670 1.153 -0.774
C -0.804 0.506 -3.332
H 0.152 2.187 -2.320
H 6.726 2.653 3.030
C 4.857 2.349 2.023
C 0.343 1.125 -2.495
H -1.427 -1.384 -2.431
H -1.366 0.873 1.656
C -3.238 -3.188 -0.434
H -2.971 -2.086 2.829
H -3.441 -0.518 -0.365
C 0.641 0.166 1.289
H -2.727 -0.205 -2.524
C 0.921 1.027 0.044
H 1.054 0.649 2.174
H -1.400 1.285 -3.806
C -1.217 0.169 -0.962
H -1.032 -1.685 0.053
C 4.968 2.719 -0.341
O 3.114 0.550 -0.855
H -1.025 -0.700 2.346
H -2.177 -3.323 -0.644
C -2.811 -2.766 1.992
C 2.408 1.182 -0.121
C -3.464 -2.216 0.730
O 2.878 2.133 0.747
H -0.415 -0.125 -4.128
SMILES: CC(C)(C)N[C@@H]1CC[C@@H](C(=O)Oc2ccncc2)[C@@H]2CCC[C@H]21